# Tautomeric equilibria, calculated (isolated molecules, 298.15 K, from a machine-learned potential, ±0.7 kcal/mol)

tautomer A: tautomer B, ΔH (A to B) (kcal/mol), ΔG (A to B) (kcal/mol)
COC(=O)CNC(=O)c1cccc(C(C)=O)c1: COC(=O)CN=C(O)c1cccc(C(C)=O)c1, 12.3, 13.4
COC(=O)CNC(=O)c1cccc(C(C)=O)c1: C=C(O)c1cccc(C(O)=NC=C(O)OC)c1, 45.9, 47.2
COC(=O)CNC(=O)c1cccc(C(C)=O)c1: COC(O)=CN=C(O)c1cccc(C(C)=O)c1, 33.1, 33.9
COC(=O)CNC(=O)c1cccc(C(C)=O)c1: COC(O)=CNC(=O)c1cccc(C(C)=O)c1, 22.4, 23.2
COC(=O)CNC(=O)c1cccc(C(C)C)c1: COC(O)=CN=C(O)c1cccc(C(C)C)c1, 33.3, 34.2
COC(=O)CNC(=O)c1cccc(C(C)C)c1: COC(O)=CNC(=O)c1cccc(C(C)C)c1, 22.2, 23.0
COC(=O)CNC(=O)c1cccc(C(C)C)c1: COC(=O)CN=C(O)c1cccc(C(C)C)c1, 12.9, 14.1
COC(=O)CNC(=O)c1cccc(C(F)(F)F)c1: COC(O)=CN=C(O)c1cccc(C(F)(F)F)c1, 32.9, 32.9
COC(=O)CNC(=O)c1cccc(C(F)(F)F)c1: COC(=O)CN=C(O)c1cccc(C(F)(F)F)c1, 12.1, 13.1
COC(=O)CNC(=O)c1cccc(C(F)(F)F)c1: COC(O)=CNC(=O)c1cccc(C(F)(F)F)c1, 22.7, 23.4
COC(=O)CNC(=O)c1cccc(C(N)=O)c1: COC(O)=CN=C(O)c1cccc(C(=N)O)c1, 45.2, 45.7
COC(=O)CNC(=O)c1cccc(C(N)=O)c1: COC(=O)CN=C(O)c1cccc(C(=N)O)c1, 24.6, 26.0
COC(=O)CNC(=O)c1cccc(C(N)=O)c1: COC(=O)CN=C(O)c1cccc(C(N)=O)c1, 12.5, 13.6
COC(=O)CNC(=O)c1cccc(C(N)=O)c1: COC(=O)CNC(=O)c1cccc(C(=N)O)c1, 12.2, 12.5